Computed deprotonation enthalpies (isolated molecules, 298.15 K, ±0.5 kcal/mol)

O=C(O)c1cccc([N+](=O)[O-])c1:

ion formed: atom, deprotonation enthalpy (kcal/mol)
O=C([O-])c1cccc([N+](=O)[O-])c1: O, 330.1

O=Cc1cccc(CO)c1:

O=Cc1cccc(C[O-])c1: O, 361.9

O=Cc1cccc(S)c1:

O=Cc1cccc([S-])c1: S, 331.6

O=[N+]([O-])c1cccc(CCO)c1:

O=[N+]([O-])c1cccc(CC[O-])c1: O, 361.9